Calculated geometry of CS(=O)(=O)[C@@H]1CCCC[C@H]1CN[C@@H]1NCCCS1, C12H24N2O2S2 (isolated molecules, Å, at the energy minimum):

42
CS(=O)(=O)[C@@H]1CCCC[C@H]1CN[C@@H]1NCCCS1
S 2.41 2.02 -0.70
H 1.89 3.41 1.15
H 0.58 -4.98 0.52
H -1.49 -0.02 -0.36
H -0.30 -4.57 2.82
H 1.76 4.28 -0.42
C -2.21 1.85 -1.14
H -2.19 1.04 0.86
H -1.09 -5.52 0.71
H -1.92 -3.46 -0.38
C 0.70 1.52 -0.94
C -0.16 1.53 0.33
C -1.56 1.02 -0.03
H -1.01 -1.35 1.30
C -0.87 -3.76 -0.49
H 1.25 1.32 1.96
S 0.15 -2.27 -0.61
H 0.71 2.33 -2.93
H -1.77 2.46 -3.17
N 0.27 -2.71 2.13
C -0.55 -3.90 2.00
N 0.92 -0.59 1.31
H -0.77 -4.27 -1.44
C 0.02 -1.68 1.15
C 0.07 2.36 -2.06
H 1.26 -2.94 2.11
H 1.75 -0.62 0.74
O 3.04 1.07 0.17
H -3.20 1.45 -1.37
C -0.45 -4.64 0.67
H 0.83 0.49 -1.29
C -1.33 1.85 -2.38
H -0.00 3.40 -1.73
H 3.36 3.88 0.26
H -2.35 2.88 -0.80
C 0.42 0.75 1.53
C 2.33 3.56 0.17
H -1.59 -3.59 2.16
O 2.98 2.28 -1.99
H -0.35 0.71 2.30
H -0.27 2.57 0.66
H -1.25 0.83 -2.77

Rotational constants (GHz): 0.569, 0.218, 0.193